**Proton affinities of CC(=O)CC1C=CC=CC1=O (calculated, gas phase, 298.15 K, ±0.5 kcal/mol)**

{"ion_formed": "CC(=O)CC1C=CC=CC1=[OH+]", "atom": "O", "proton_affinity_kcal_per_mol": 219.6}